Electron affinities of radicals, calculated (gas phase, 298.15 K, ±0.5 kcal/mol)

radical: anion | electron affinity (kcal/mol)
- CP(C[N]O)C1(N)CSCN1: CP(C[N-]O)C1(N)CSCN1 | 27.7
- CP(CN[O])C1(N)CSCN1: CP(CN[O-])C1(N)CSCN1 | 33.9
- CP(CNO)C1([NH])CSCN1: CP(CNO)C1([NH-])CSCN1 | 43.3
- CP(CNO)C1(N)CSC[N]1: CP(CNO)C1(N)CSC[N-]1 | 53.8